**Effects of one substituent (computed, isolated molecules, 298.15 K, machine-learned potential, ±0.02 eV)**

Addition of bromine to the C=C bond with BrBr:

substituent,molecule,product,reaction enthalpy (eV)
cyano,N#CC1=CC1C1CC1,N#CC1(Br)C(Br)C1C1CC1,-1.887
hydroxy,OC1=CC1C1CC1,OC1(Br)C(Br)C1C1CC1,-2.093
trifluoromethyl,FC(F)(F)C1=CC1C1CC1,FC(F)(F)C1(Br)C(Br)C1C1CC1,-2.067
methylsulfonyl,CS(=O)(=O)C1=CC1C1CC1,CS(=O)(=O)C1(Br)C(Br)C1C1CC1,-2.205
amino,NC1=CC1C1CC1,NC1(Br)C(Br)C1C1CC1,-2.010

Bond dissociation enthalpy:

substituent,molecule,product,bond dissociation enthalpy (eV)
methyl,Cc1ccc(N)[nH]1,Cc1c[c]c(N)[nH]1 + [H],5.172
hydroxy,Nc1ccc(O)[nH]1,Nc1[c]cc(O)[nH]1 + [H],5.172
isopropyl,CC(C)c1ccc(N)[nH]1,CC(C)c1c[c]c(N)[nH]1 + [H],5.171
chloro,Nc1ccc(Cl)[nH]1,Nc1[c]cc(Cl)[nH]1 + [H],5.182
mercapto,Nc1ccc(S)[nH]1,Nc1[c]cc(S)[nH]1 + [H],5.176

Deprotonation enthalpy:

substituent,molecule,product,deprotonation enthalpy (eV)
cyano,CC(=O)Nc1cccc(S(=O)(=O)NCC#N)c1,CC(=O)Nc1cccc(S(=O)(=O)N[CH-]C#N)c1,14.919
acetyl,CC(=O)CNS(=O)(=O)c1cccc(NC(C)=O)c1,CC(=O)[CH-]NS(=O)(=O)c1cccc(NC(C)=O)c1,14.612
carbamoyl,CC(=O)Nc1cccc(S(=O)(=O)NCC(N)=O)c1,CC(=O)Nc1cccc(S(=O)(=O)N[CH-]C(N)=O)c1,15.086
carboxy,CC(=O)Nc1cccc(S(=O)(=O)NCC(=O)O)c1,CC(=O)Nc1cccc(S(=O)(=O)N[CH-]C(=O)O)c1,14.771
formyl,CC(=O)Nc1cccc(S(=O)(=O)NCC=O)c1,CC(=O)Nc1cccc(S(=O)(=O)N[CH-]C=O)c1,14.384